Acidities (computed, isolated molecules, 298.15 K, machine-learned potential, ±3 kJ/mol)

**CC(C)C(C)Oc1ccn(C(O)N2CCCC(N(C)C)C2)n1**

ion formed,atom,deprotonation enthalpy (kJ/mol)
CC(C)C(C)Oc1ccn(C([O-])N2CCCC(N(C)C)C2)n1,O,1460.2

**CC(=O)C=CC=NOC(F)(F)F**

ion formed,atom,deprotonation enthalpy (kJ/mol)
[CH2-]C(=O)C=CC=NOC(F)(F)F,C,1453.5